## Computed isomers (gas phase, 298.15 K)

### C14H14O (±0.2 kcal/mol)

isomer,ΔH relative to the lowest isomer listed (kcal/mol)
C=C[C@H]1C=C[C@H](Oc2ccccc2)C=C1,0.0
C=C[C@H]1C=C[C@@H](Oc2ccccc2)C=C1,0.2

### C9H5FO2 (±0.5 kcal/mol)

isomer,ΔH relative to the lowest isomer listed (kcal/mol)
O=c1cc(F)oc2ccccc12,0.0
O=Cc1ccc2cc(F)oc2c1,8.9